Enthalpies of homolysis, calculated (isolated molecules, 298.15 K, ±0.5 kcal/mol)

C#Cc1cc(S(C)(=O)=O)on1:

bond  radicals formed                   enthalpy of homolysis (kcal/mol)
C-S   C#Cc1cc([S](=O)=O)on1 + [CH3]     72.6
C-S   C#Cc1c[c]on1 + C[S](=O)=O         79.9
C-H   C#Cc1cc(S([CH2])(=O)=O)on1 + [H]  102.8
C-H   C#Cc1[c]c(S(C)(=O)=O)on1 + [H]    121.9
C-H   [C]#Cc1cc(S(C)(=O)=O)on1 + [H]    132.6
C-C   [C]#C + CS(=O)(=O)c1c[c]no1       139.9

[N-]=[N+]=NCc1ccncc1:

bond  radicals formed                enthalpy of homolysis (kcal/mol)
C-N   [N]=[N+]=[N-] + [CH2]c1ccncc1  59.5
C-H   [N-]=[N+]=N[CH]c1ccncc1 + [H]  80.4
C-C   [CH2]N=[N+]=[N-] + [c]1ccncc1  92.9
C-H   [N-]=[N+]=NCc1c[c]ncc1 + [H]   107.4
C-H   [N-]=[N+]=NCc1[c]cncc1 + [H]   113.4

O=S(=O)(O)OCS:

bond  radicals formed          enthalpy of homolysis (kcal/mol)
C-S   [CH2]OS(=O)(=O)O + [SH]  76.6
O-S   O=[S](=O)O + [O]CS       83.7
C-O   [O]S(=O)(=O)O + [CH2]S   83.9
S-H   O=S(=O)(O)OC[S] + [H]    87.8
O-S   O=[S](=O)OCS + [OH]      94.1
C-H   O=S(=O)(O)O[CH]S + [H]   98.6
O-H   [O]S(=O)(=O)OCS + [H]    111.5

COC(=O)C(=CCC(C)=O)C1CC1:

bond  radicals formed                     enthalpy of homolysis (kcal/mol)
C-C   [CH2]C=C(C(=O)OC)C1CC1 + C[C]=O     66.8
C-H   COC(=O)C(=C[CH]C(C)=O)C1CC1 + [H]   78.7
C-C   COC(=O)C(=CC[C]=O)C1CC1 + [CH3]     85.3
C-O   [CH3] + CC(=O)CC=C(C([O])=O)C1CC1   86.5
C-H   COC(=O)C(=CCC(C)=O)[C]1CC1 + [H]    94.8
C-C   [CH]=C(C(=O)OC)C1CC1 + [CH2]C(C)=O  95.6
C-H   [CH2]C(=O)CC=C(C(=O)OC)C1CC1 + [H]  97.4
C-O   C[O] + CC(=O)CC=C([C]=O)C1CC1       98.4
C-H   [CH2]OC(=O)C(=CCC(C)=O)C1CC1 + [H]  99.2
C-C   CO[C]=O + CC(=O)CC=[C]C1CC1         101.5
C-H   COC(=O)C(=[C]CC(C)=O)C1CC1 + [H]    108.1
C-H   COC(=O)C(=CCC(C)=O)C1[CH]C1 + [H]   108.7
C-C   COC(=O)[C]=CCC(C)=O + [CH]1CC1      110.7

N#Cc1ccc(C2CC2)cn1:

bond  radicals formed              enthalpy of homolysis (kcal/mol)
C-H   N#Cc1ccc([C]2CC2)cn1 + [H]   97.1
C-H   N#Cc1ccc(C2CC2)[c]n1 + [H]   106.9
C-H   N#Cc1ccc(C2[CH]C2)cn1 + [H]  108.7
C-H   N#Cc1c[c]c(C2CC2)cn1 + [H]   112.3
C-H   N#Cc1[c]cc(C2CC2)cn1 + [H]   114.2
C-C   N#Cc1cc[c]cn1 + [CH]1CC1     114.8
C-C   [C]#N + [c]1ccc(C2CC2)cn1    127.1

[N-]=[N+]=NC(=O)C1CC(CN)CO1:

bond  radicals formed                         enthalpy of homolysis (kcal/mol)
C-N   [N]=[N+]=[N-] + NCC1COC([C]=O)C1        77.9
C-C   [N-]=[N+]=NC(=O)C1C[CH]CO1 + [CH2]N     81.4
C-H   [N-]=[N+]=NC(=O)[C]1CC(CN)CO1 + [H]     81.7
C-C   [N-]=[N+]=N[C]=O + NCC1C[CH]OC1         83.9
C-N   [CH2]C1COC(C(=O)N=[N+]=[N-])C1 + [NH2]  86.4
C-H   [N-]=[N+]=NC(=O)C1CC([CH]N)CO1 + [H]    91.8
C-H   [N-]=[N+]=NC(=O)C1CC(CN)[CH]O1 + [H]    93.8
C-H   [N-]=[N+]=NC(=O)C1C[C](CN)CO1 + [H]     97.1
C-H   [N-]=[N+]=NC(=O)C1[CH]C(CN)CO1 + [H]    99.4
N-H   [N-]=[N+]=NC(=O)C1CC(C[NH])CO1 + [H]    100.3